**Heats of reaction, computed (gas phase, 298.15 K, machine-learned potential, ±2 kJ/mol)**

reaction: type | ΔH (kJ/mol)
COC(C)=NCCCl + hydrogen ([H][H]) -> COC(C)NCCCl: hydrogenation of the C=N bond | -46.8
COC(C)=NCCCl + chlorine (ClCl) -> COC(C)=NC(Cl)CCl + hydrogen chloride (Cl): chlorination of a saturated carbon | -131.2